Computed conformers (isolated molecules, atoms numbered as in the SMILES, hydrogens last, machine-learned potential, ±0.004 eV)

COC(=O)C[C@H](CN)CC=O:

conformer,shape,ΔE (eV)
1,C1-O2-C3-O4 5°; O2-C3-C5-C6 88°; C3-C5-C6-C7 180°; C5-C6-C7-N8 174°; C6-C7-N8-H20 173°,0.000
2,C1-O2-C3-O4 -1°; O2-C3-C5-C6 174°; C3-C5-C6-C7 -71°; C5-C6-C7-N8 171°; C6-C7-N8-H20 173°,0.005
3,C1-O2-C3-O4 -1°; O2-C3-C5-C6 -102°; C3-C5-C6-C7 57°; C5-C6-C7-N8 56°; C6-C7-N8-H20 163°,0.017
4,C1-O2-C3-O4 0°; O2-C3-C5-C6 172°; C3-C5-C6-C7 -72°; C5-C6-C7-N8 -68°; C6-C7-N8-H20 161°,0.019
5,C1-O2-C3-O4 -1°; O2-C3-C5-C6 -101°; C3-C5-C6-C7 59°; C5-C6-C7-N8 55°; C6-C7-N8-H20 158°,0.042

CO[C@H](C)CC=O:

conformer,shape,ΔE (eV)
1,C1-O2-C3-C4 -73°; O2-C3-C5-C6 -167°; C3-C5-C6-O7 3°,0.000
2,C1-O2-C3-C4 -87°; O2-C3-C5-C6 -71°; C3-C5-C6-O7 -16°,0.001
3,C1-O2-C3-C4 -156°; O2-C3-C5-C6 -168°; C3-C5-C6-O7 4°,0.018
4,C1-O2-C3-C4 -171°; O2-C3-C5-C6 -91°; C3-C5-C6-O7 -15°,0.042
5,C1-O2-C3-C4 -68°; O2-C3-C5-C6 -167°; C3-C5-C6-O7 -116°,0.048

CO[C@H](CC=O)CC(C)=O:

conformer,shape,ΔE (eV)
1,C1-O2-C3-C4 -97°; O2-C3-C4-C5 171°; C3-C4-C5-O6 1°; O2-C3-C7-C8 -68°; C3-C7-C8-C9 165°,0.000
2,C1-O2-C3-C4 -77°; O2-C3-C4-C5 172°; C3-C4-C5-O6 -7°; O2-C3-C7-C8 59°; C3-C7-C8-C9 -101°,0.001
3,C1-O2-C3-C4 -162°; O2-C3-C4-C5 -63°; C3-C4-C5-O6 -87°; O2-C3-C7-C8 -179°; C3-C7-C8-C9 -147°,0.007
4,C1-O2-C3-C4 -146°; O2-C3-C4-C5 72°; C3-C4-C5-O6 12°; O2-C3-C7-C8 66°; C3-C7-C8-C9 -89°,0.011
5,C1-O2-C3-C4 -166°; O2-C3-C4-C5 153°; C3-C4-C5-O6 -9°; O2-C3-C7-C8 172°; C3-C7-C8-C9 90°,0.026

CO[C@H](CC=O)CCC(C)=O:

conformer,shape,ΔE (eV)
1,C1-O2-C3-C4 -166°; O2-C3-C4-C5 172°; C3-C4-C5-O6 -21°; O2-C3-C7-C8 54°; C3-C7-C8-C9 89°,0.000
2,C1-O2-C3-C4 -80°; O2-C3-C4-C5 -62°; C3-C4-C5-O6 -128°; O2-C3-C7-C8 -62°; C3-C7-C8-C9 -70°,0.014
3,C1-O2-C3-C4 -70°; O2-C3-C4-C5 90°; C3-C4-C5-O6 10°; O2-C3-C7-C8 -58°; C3-C7-C8-C9 -70°,0.026
4,C1-O2-C3-C4 -91°; O2-C3-C4-C5 -64°; C3-C4-C5-O6 -122°; O2-C3-C7-C8 -72°; C3-C7-C8-C9 56°,0.026
5,C1-O2-C3-C4 -84°; O2-C3-C4-C5 -66°; C3-C4-C5-O6 -117°; O2-C3-C7-C8 170°; C3-C7-C8-C9 62°,0.039

CO[C@H](CC=O)CCCO:

conformer,shape,ΔE (eV)
1,C1-O2-C3-C4 -67°; O2-C3-C4-C5 91°; C3-C4-C5-O6 12°; O2-C3-C7-C8 72°; C3-C7-C8-C9 -56°; hydrogen bond O10-H···O2 2.02 Å,0.000
2,C1-O2-C3-C4 -69°; O2-C3-C4-C5 92°; C3-C4-C5-O6 11°; O2-C3-C7-C8 -69°; C3-C7-C8-C9 84°; hydrogen bond O10-H···O2 1.81 Å,0.004
3,C1-O2-C3-C4 61°; O2-C3-C4-C5 49°; C3-C4-C5-O6 -124°; O2-C3-C7-C8 -46°; C3-C7-C8-C9 -50°; hydrogen bond O10-H···O2 1.91 Å,0.040
4,C1-O2-C3-C4 -84°; O2-C3-C4-C5 167°; C3-C4-C5-O6 -5°; O2-C3-C7-C8 -65°; C3-C7-C8-C9 -176°,0.044
5,C1-O2-C3-C4 -68°; O2-C3-C4-C5 92°; C3-C4-C5-O6 13°; O2-C3-C7-C8 -60°; C3-C7-C8-C9 -177°,0.054

CO[C@H](CC=O)CCO:

conformer,shape,ΔE (eV)
1,C1-O2-C3-C4 -160°; O2-C3-C4-C5 66°; C3-C4-C5-O6 121°; O2-C3-C7-C8 60°; C3-C7-C8-O9 -65°; hydrogen bond O9-H···O2 2.01 Å,0.000
2,C1-O2-C3-C4 -70°; O2-C3-C4-C5 80°; C3-C4-C5-O6 -136°; O2-C3-C7-C8 -54°; C3-C7-C8-O9 77°; hydrogen bond O9-H···O2 2.00 Å,0.015
3,C1-O2-C3-C4 56°; O2-C3-C4-C5 50°; C3-C4-C5-O6 -124°; O2-C3-C7-C8 -58°; C3-C7-C8-O9 68°; hydrogen bond O9-H···O2 2.04 Å,0.015
4,C1-O2-C3-C4 -82°; O2-C3-C4-C5 160°; C3-C4-C5-O6 -25°; O2-C3-C7-C8 -180°; C3-C7-C8-O9 -75°,0.023
5,C1-O2-C3-C4 -85°; O2-C3-C4-C5 -64°; C3-C4-C5-O6 -124°; O2-C3-C7-C8 -67°; C3-C7-C8-O9 -62°,0.047